Calculated enthalpies of homolysis of C=CCNC=CC(=O)OC (isolated molecules, 298.15 K, from a machine-learned potential, ±2 kJ/mol)

bond: radicals formed | enthalpy of homolysis (kJ/mol)
C-H: C=CCNC=[C]C(=O)OC + [H] | 488
C-C: [CH]=CNCC=C + CO[C]=O | 481
C-H: [CH]=CCNC=CC(=O)OC + [H] | 469
C-N: C=CC[NH] + [CH]=CC(=O)OC | 460
C-H: C=CCN[C]=CC(=O)OC + [H] | 458
C-H: C=[C]CNC=CC(=O)OC + [H] | 455
C-O: C=CCNC=C[C]=O + C[O] | 424
C-H: [CH2]OC(=O)C=CNCC=C + [H] | 412
N-H: C=CC[N]C=CC(=O)OC + [H] | 388
C-C: [CH]=C + [CH2]NC=CC(=O)OC | 381
C-O: C=CCNC=CC([O])=O + [CH3] | 369
C-H: C=C[CH]NC=CC(=O)OC + [H] | 342
C-N: [CH2]C=C + COC(=O)C=C[NH] | 268